Enthalpies of isomers of C13H19OP, calculated (gas phase, 298.15 K, ±0.2 kcal/mol)

| isomer | relative enthalpy (kcal/mol) |
| --- | --- |
| COc1ccc([C@@H]2CC[C@@H]2P(C)C)cc1 | 0.6 |
| COc1ccc([C@@H]2CC[C@H]2P(C)C)cc1 | 0.0 |